## Conformers (calculated, gas phase, atoms numbered as in the SMILES, hydrogens last, from a machine-learned potential, ±0.1 kcal/mol)

### O=S(=O)(c1cc2ccccc2cn1)[C@@H]1CCOC1

conformer: shape | relative energy (kcal/mol)
1: O1-S2-C4-C5 16°; O1-S2-C14-C15 46° | 0.00
2: O1-S2-C4-C5 -133°; O1-S2-C14-C15 -50° | 0.55
3: O1-S2-C4-C5 -16°; O1-S2-C14-C15 64° | 0.74
4: O1-S2-C4-C5 -9°; O1-S2-C14-C15 168° | 0.95

### O=S(=O)(c1cc[nH]c1)[C@@H]1CC[C@@H](CSc2nnco2)C1

1: O1-S2-C4-C5 -23°; O1-S2-C9-C10 -175°; C11-C12-C13-S14 -62°; C12-C13-S14-C15 -65°; C13-S14-C15-N16 95° | 0.00
2: O1-S2-C4-C5 -35°; O1-S2-C9-C10 -69°; C11-C12-C13-S14 -165°; C12-C13-S14-C15 -68°; C13-S14-C15-N16 132° | 0.05
3: O1-S2-C4-C5 -50°; O1-S2-C9-C10 -65°; C11-C12-C13-S14 180°; C12-C13-S14-C15 -98°; C13-S14-C15-N16 -3° | 0.16
4: O1-S2-C4-C5 176°; O1-S2-C9-C10 46°; C11-C12-C13-S14 176°; C12-C13-S14-C15 -98°; C13-S14-C15-N16 -7° | 0.74
5: O1-S2-C4-C5 -26°; O1-S2-C9-C10 -62°; C11-C12-C13-S14 58°; C12-C13-S14-C15 94°; C13-S14-C15-N16 4° | 0.99

### O=S(=O)(c1cc[nH]c1)[C@@H]1CC[C@H](CSc2nnco2)C1

1: O1-S2-C4-C5 35°; O1-S2-C9-C10 -48°; C11-C12-C13-S14 -166°; C12-C13-S14-C15 99°; C13-S14-C15-N16 7° | 0.00
2: O1-S2-C4-C5 26°; O1-S2-C9-C10 -65°; C11-C12-C13-S14 -65°; C12-C13-S14-C15 83°; C13-S14-C15-N16 -158° | 0.05
3: O1-S2-C4-C5 170°; O1-S2-C9-C10 48°; C11-C12-C13-S14 -180°; C12-C13-S14-C15 -76°; C13-S14-C15-N16 -2° | 1.77
4: O1-S2-C4-C5 -30°; O1-S2-C9-C10 171°; C11-C12-C13-S14 65°; C12-C13-S14-C15 76°; C13-S14-C15-N16 3° | 2.19

### O=S(=O)(c1cc[nH]c1)[C@@H]1CCC[C@@H]1CO

1: O1-S2-C4-C5 168°; O1-S2-C9-C10 50°; C12-C13-C14-O15 -60°; C13-C14-O15-H30 -85°; hydrogen bond O15-H···O1 1.98 Å | 0.00
2: O1-S2-C4-C5 -164°; O1-S2-C9-C10 -179°; C12-C13-C14-O15 -61°; C13-C14-O15-H30 -84°; hydrogen bond O15-H···O3 1.98 Å | 0.15
3: O1-S2-C4-C5 169°; O1-S2-C9-C10 178°; C12-C13-C14-O15 -179°; C13-C14-O15-H30 79°; hydrogen bond O15-H···O1 1.99 Å | 0.88
4: O1-S2-C4-C5 -175°; O1-S2-C9-C10 66°; C12-C13-C14-O15 -62°; C13-C14-O15-H30 -82°; hydrogen bond O15-H···O1 1.98 Å | 0.91
5: O1-S2-C4-C5 147°; O1-S2-C9-C10 169°; C12-C13-C14-O15 -54°; C13-C14-O15-H30 -81°; hydrogen bond O15-H···O1 1.86 Å | 1.13

### O=S(=O)(c1cc[nH]c1)[C@@H]1CCC[C@H]1CO

1: O1-S2-C4-C5 21°; O1-S2-C9-C10 -46°; C12-C13-C14-O15 -164°; C13-C14-O15-H30 -67°; hydrogen bond O15-H···O3 1.87 Å | 0.00
2: O1-S2-C4-C5 -30°; O1-S2-C9-C10 49°; C12-C13-C14-O15 167°; C13-C14-O15-H30 27°; hydrogen bond O15-H···O3 2.04 Å | 0.18
3: O1-S2-C4-C5 -30°; O1-S2-C9-C10 173°; C12-C13-C14-O15 167°; C13-C14-O15-H30 25°; hydrogen bond O15-H···O1 2.06 Å | 1.18
4: O1-S2-C4-C5 -161°; O1-S2-C9-C10 -47°; C12-C13-C14-O15 75°; C13-C14-O15-H30 82°; hydrogen bond O15-H···O3 2.18 Å | 1.61
5: O1-S2-C4-C5 31°; O1-S2-C9-C10 -59°; C12-C13-C14-O15 59°; C13-C14-O15-H30 165° | 2.05

### O=S(=O)(c1cc[nH]c1)[C@@H]1OCS[C@H]1CO

1: O1-S2-C4-C5 -169°; O1-S2-C9-O10 -175°; S12-C13-C14-O15 63°; C13-C14-O15-H26 -52° | 0.00
2: O1-S2-C4-C5 163°; O1-S2-C9-O10 48°; S12-C13-C14-O15 170°; C13-C14-O15-H26 33°; hydrogen bond O15-H···O3 2.08 Å | 0.23
3: O1-S2-C4-C5 32°; O1-S2-C9-O10 -51°; S12-C13-C14-O15 -160°; C13-C14-O15-H26 -64°; hydrogen bond O15-H···O3 1.87 Å | 1.74
4: O1-S2-C4-C5 -169°; O1-S2-C9-O10 -175°; S12-C13-C14-O15 -55°; C13-C14-O15-H26 66° | 2.08
5: O1-S2-C4-C5 -166°; O1-S2-C9-O10 -177°; S12-C13-C14-O15 -178°; C13-C14-O15-H26 -180° | 3.00